**Heats of reaction, computed (isolated molecules, 298.15 K, machine-learned potential, ±0.6 kcal/mol)**

reaction                                                            type                                                   ΔH (kcal/mol)
C=CCSC=CC(F)(F)F + hydrogen ([H][H]) -> CCCSC=CC(F)(F)F             hydrogenation of the C=C bond                          -30.0
C=CCSC=CC(F)(F)F + hydrogen chloride (Cl) -> C=CCSC(Cl)CC(F)(F)F    addition of hydrogen chloride to the C=C bond          -13.9
C=CCSC=CC1CO1 + water (O) -> C=CCSC=CC(O)CO                         opening of the epoxide with water                      -21.7
C=CCSC=CC1CO1 + water (O) -> OCCCSC=CC1CO1                          addition of water to the C=C bond                      -8.2
C=CCSC=CC=O + methylamine (CN) -> C=CCSC=CC=NC + water (O)          imine formation with methylamine                       -4.7
C=CCSC=CC=O + hydrogen peroxide (OO) -> C=CCSC=CC(=O)O + water (O)  oxidation of the C(=O)-H group with hydrogen peroxide  -86.9
C=CCSC=CCC#N + water (O) -> C=CCSC(O)CCC#N                          addition of water to the C=C bond                      -12.3
C=CCSC=CCC#N + bromine (BrBr) -> N#CCC=CSCC(Br)CBr                  addition of bromine to the C=C bond                    -28.0